# Reaction enthalpies from bond strengths, calculated (isolated molecules, 298.15 K, bond dissociation enthalpies in kJ/mol, ±1.9 kJ/mol)

Cc1cc(N)n[nH]1 + water (O) → Cc1cc(O)n[nH]1 + ammonia (N): ΔH 12.1 kJ/mol
  broken: C-N in Cc1cc(N)n[nH]1 455.0, O-H in water (O) 496.4
  formed: C-O in Cc1cc(O)n[nH]1 490.7, N-H in ammonia (N) 448.6